Relaxed molecules, computed positions (Å). Atoms in the order of the SMILES, hydrogens last

O=[N+]([O-])c1ccc(CCCS)cc1

Double bond: O1=N2
Aromatic bonds: C4:C5, C4:C13, C5:C6, C6:C7, C7:C12, C12:C13

atom x y z
O1 -3.69 -0.92 2.74
N2 -3.66 -0.31 1.69
O3 -4.65 0.03 1.05
C4 -2.35 0.06 1.15
C5 -1.21 -0.32 1.84
C6 0.03 0.03 1.32
C7 0.13 0.75 0.12
C8 1.47 1.08 -0.46
C9 1.85 0.16 -1.62
C10 1.91 -1.31 -1.26
S11 3.13 -1.72 0.02
C12 -1.04 1.11 -0.54
C13 -2.29 0.77 -0.04
H14 -1.30 -0.87 2.76
H15 0.93 -0.25 1.84
H16 2.24 1.01 0.32
H17 1.47 2.11 -0.82
H18 2.81 0.48 -2.03
H19 1.11 0.28 -2.43
H20 2.11 -1.92 -2.14
H21 0.96 -1.64 -0.84
H22 4.21 -1.33 -0.66
H23 -0.98 1.67 -1.47
H24 -3.20 1.05 -0.54

C=CC/C=C\P(=O)(OC)OC

Double bonds: C1=C2, C4=C5, P6=O7

atom x y z
C1 -3.11 1.12 0.36
C2 -2.30 1.94 -0.31
C3 -0.83 2.12 -0.06
C4 -0.37 1.45 1.20
C5 0.47 0.41 1.30
P6 1.22 -0.48 -0.04
O7 1.24 0.18 -1.35
O8 2.61 -0.85 0.59
C9 3.55 -1.56 -0.22
O10 0.50 -1.90 -0.06
C11 -0.71 -2.01 -0.83
H12 -2.76 0.51 1.18
H13 -4.16 1.04 0.11
H14 -2.71 2.53 -1.12
H15 -0.63 3.19 0.02
H16 -0.27 1.76 -0.92
H17 -0.77 1.86 2.12
H18 0.71 0.03 2.29
H19 3.70 -1.03 -1.16
H20 4.48 -1.60 0.34
H21 3.19 -2.57 -0.42
H22 -0.53 -1.71 -1.85
H23 -1.00 -3.06 -0.78
H24 -1.49 -1.39 -0.39

COOC(=O)CCC(=O)O

Double bonds: C4=O5, C8=O9

atom x y z
C1 0.70 -2.99 0.24
O2 0.33 -2.65 -1.09
O3 -0.59 -1.55 -0.99
C4 0.06 -0.36 -0.99
O5 1.25 -0.22 -1.01
C6 -0.96 0.75 -0.98
C7 -0.38 1.99 -0.32
C8 -0.06 1.74 1.13
O9 -0.27 0.71 1.71
O10 0.48 2.82 1.71
H11 -0.19 -3.26 0.82
H12 1.34 -3.86 0.12
H13 1.24 -2.18 0.71
H14 -1.86 0.41 -0.47
H15 -1.22 0.96 -2.02
H16 -1.08 2.82 -0.38
H17 0.54 2.30 -0.82
H18 0.66 2.57 2.63

CC(C)(C)N[C@@H](Br)C(=O)O

Double bond: C8=O9

atom x y z
C1 -1.08 1.93 -0.43
C2 -0.65 0.47 -0.58
C3 -1.78 -0.45 -0.15
C4 -0.27 0.19 -2.03
N5 0.51 0.28 0.30
C6 0.83 -0.89 0.91
Br7 1.47 -2.48 -0.33
C8 2.05 -0.73 1.78
O9 2.90 0.09 1.58
O10 2.06 -1.61 2.79
H11 -1.91 2.14 -1.10
H12 -0.25 2.59 -0.69
H13 -1.38 2.13 0.59
H14 -1.52 -1.50 -0.29
H15 -2.05 -0.28 0.89
H16 -2.66 -0.24 -0.76
H17 0.05 -0.84 -2.17
H18 -1.11 0.39 -2.69
H19 0.56 0.84 -2.34
H20 1.32 0.83 0.06
H21 0.01 -1.40 1.40
H22 2.89 -1.47 3.26